Bond dissociation enthalpy by substituent, calculated (gas phase, 298.15 K, from a machine-learned potential, ±0.5 kcal/mol):

substituent: molecule; product; bond dissociation enthalpy (kcal/mol)
bromo: CC(Br)CC#N; [CH2]C(Br)CC#N + [H]; 100.6
methylthio: CSC(C)CC#N; [CH2]C(CC#N)SC + [H]; 101.8
acetyl: CC(=O)C(C)CC#N; [CH2]C(CC#N)C(C)=O + [H]; 101.9
formyl: CC(C=O)CC#N; [CH2]C(C=O)CC#N + [H]; 102.5
benzyl: CC(CC#N)Cc1ccccc1; [CH2]C(CC#N)Cc1ccccc1 + [H]; 102.5
ethynyl: C#CC(C)CC#N; C#CC([CH2])CC#N + [H]; 103.1
cyano: CC(C#N)CC#N; [CH2]C(C#N)CC#N + [H]; 103.5
phosphonooxy: CC(CC#N)OP(=O)(O)O; [CH2]C(CC#N)OP(=O)(O)O + [H]; 103.6

cyclopropyl: O=S(=O)(NCC1CC1)c1cccc(C2CC2)c1; O=S(=O)(N[CH]C1CC1)c1cccc(C2CC2)c1 + [H]; 93.1
formyl: O=Cc1cccc(S(=O)(=O)NCC2CC2)c1; O=Cc1cccc(S(=O)(=O)N[CH]C2CC2)c1 + [H]; 93.6
nitro: O=[N+]([O-])c1cccc(S(=O)(=O)NCC2CC2)c1; O=[N+]([O-])c1cccc(S(=O)(=O)N[CH]C2CC2)c1 + [H]; 93.8
carbamoyl: NC(=O)c1cccc(S(=O)(=O)NCC2CC2)c1; NC(=O)c1cccc(S(=O)(=O)N[CH]C2CC2)c1 + [H]; 94.0
hydroxymethyl: O=S(=O)(NCC1CC1)c1cccc(CO)c1; O=S(=O)(N[CH]C1CC1)c1cccc(CO)c1 + [H]; 94.1
cyano: N#Cc1cccc(S(=O)(=O)NCC2CC2)c1; N#Cc1cccc(S(=O)(=O)N[CH]C2CC2)c1 + [H]; 94.1
dimethylamino: CN(C)c1cccc(S(=O)(=O)NCC2CC2)c1; CN(C)c1cccc(S(=O)(=O)N[CH]C2CC2)c1 + [H]; 94.2
acetoxy: CC(=O)Oc1cccc(S(=O)(=O)NCC2CC2)c1; CC(=O)Oc1cccc(S(=O)(=O)N[CH]C2CC2)c1 + [H]; 94.4

silyl: Nc1cccc([SiH3])c1; Nc1c[c]cc([SiH3])c1 + [H]; 112.2
tert-butyl: CC(C)(C)c1cccc(N)c1; CC(C)(C)c1c[c]cc(N)c1 + [H]; 112.2
isopropyl: CC(C)c1cccc(N)c1; CC(C)c1c[c]cc(N)c1 + [H]; 112.2
methyl: Cc1cccc(N)c1; Cc1c[c]cc(N)c1 + [H]; 112.3
amino: Nc1cccc(N)c1; Nc1c[c]cc(N)c1 + [H]; 112.3
isopropenyl: C=C(C)c1cccc(N)c1; C=C(C)c1c[c]cc(N)c1 + [H]; 112.4
hydroxy: Nc1cccc(O)c1; Nc1c[c]cc(O)c1 + [H]; 112.5
carbamoyl: NC(=O)c1cccc(N)c1; NC(=O)c1c[c]cc(N)c1 + [H]; 112.7